Bonds broken and formed (calculated, gas phase, 298.15 K, bond dissociation enthalpies in kJ/mol, ±1.9 kJ/mol):

NC(O)CCO + C -> CC(O)CCO + N: ΔH -1.0 kJ/mol
  broken: C-N in NC(O)CCO 368.7, C-H in C 438.0
  formed: C-C in CC(O)CCO 359.1, N-H in N 448.6

NCC(O)CCl + CCl -> CCC(O)CCl + NCl: ΔH 81.5 kJ/mol
  broken: C-N in NCC(O)CCl 367.7, C-Cl in CCl 349.7
  formed: C-C in CCC(O)CCl 379.5, N-Cl in NCl 256.4

NCC(O)CF + CCl -> CN + OC(CF)CCl: ΔH 9.1 kJ/mol
  broken: N-C in NCC(O)CF 366.7, C-Cl in CCl 349.7
  formed: N-C in CN 352.4, C-Cl in OC(CF)CCl 354.9

NCC(O)S + O -> OO + NCCS: ΔH 280.8 kJ/mol
  broken: O-C in NCC(O)S 383.3, O-H in O 496.4
  formed: O-O in OO 209.5, C-H in NCCS 389.4